**Calculated proton affinities (isolated molecules, 298.15 K, from a machine-learned potential, ±0.02 eV)**

**CC(=O)Oc1ccc[nH]1**

ion formed: atom; proton affinity (eV)
CC(=[OH+])Oc1ccc[nH]1: O; 8.413

**CC(C)(C)c1cccc(OCCl)c1**

CC(C)(C)c1cccc([OH+]CCl)c1: O; 7.963

**CC(=O)OCC(=O)Nc1cccc(C(C)C)c1**

CC(=O)OCC(=[OH+])Nc1cccc(C(C)C)c1: O; 9.407